One bond to hydrogen stretched or pressed, computed positions (bohr) and forces (hartree/bohr, ±0.00018). Atoms in the order of the SMILES, hydrogens last

molecule              bond    relaxed length (bohr)  length (bohr)  force on H, away from its neighbour (hartree/bohr)  energy above the relaxed shape (hartree)
COCSCc1ccc(OC)cc1     C3–H18  2.068                  2.483          -0.0730                                             0.0187
CC(=O)OC[C@@H](O)CCO  C5–H15  2.058                  1.892          0.0732                                              0.0056

## COCSCc1ccc(OC)cc1

atom x y z Fx Fy Fz
C1 -6.618 0.205 -4.962 -0.0018 -0.0003 0.0002
O2 -4.363 -0.533 -3.731 0.0054 0.0048 -0.0049
C3 -2.337 1.100 -4.225 0.0015 0.0094 -0.0605
S4 -2.599 4.182 -2.773 -0.0003 -0.0006 -0.0035
C5 -2.657 3.179 0.520 0.0000 -0.0008 -0.0003
C6 -0.329 1.781 1.312 0.0003 0.0000 0.0002
C7 -0.346 -0.831 1.545 0.0004 0.0001 0.0002
C8 1.822 -2.168 2.238 0.0006 0.0002 0.0001
C9 4.049 -0.856 2.705 -0.0004 0.0003 -0.0001
O10 6.270 -1.947 3.399 -0.0002 -0.0003 0.0000
C11 6.272 -4.605 3.675 -0.0001 0.0001 -0.0008
C12 4.096 1.776 2.469 0.0006 -0.0003 0.0004
C13 1.936 3.065 1.776 -0.0002 0.0001 -0.0002
H14 -7.240 2.065 -4.328 0.0001 0.0001 0.0000
H15 -8.039 -1.199 -4.495 0.0002 0.0000 0.0003
H16 -6.347 0.250 -7.011 0.0008 0.0000 0.0004
H17 -0.652 0.168 -3.511 0.0008 -0.0001 -0.0034
H18 -2.088 1.535 -6.657 -0.0068 -0.0125 0.0716
H19 -2.881 4.927 1.585 -0.0001 0.0003 -0.0001
H20 -4.336 2.028 0.810 0.0000 0.0000 0.0001
H21 -2.073 -1.859 1.170 -0.0004 -0.0002 -0.0002
H22 1.738 -4.198 2.399 -0.0001 0.0000 0.0000
H23 4.931 -5.206 5.121 -0.0001 0.0000 0.0002
H24 8.173 -5.109 4.251 0.0003 -0.0002 0.0001
H25 5.821 -5.542 1.893 0.0001 0.0002 0.0004
H26 5.846 2.759 2.846 -0.0003 -0.0001 -0.0002
H27 1.997 5.100 1.577 0.0000 0.0001 0.0000

## CC(=O)OC[C@@H](O)CCO

atom x y z Fx Fy Fz
C1 1.988 5.406 2.773 0.0002 -0.0001 -0.0004
C2 1.128 2.723 3.007 0.0006 -0.0003 -0.0004
O3 -0.522 1.991 4.408 -0.0004 -0.0006 0.0004
O4 2.423 1.201 1.452 0.0007 0.0020 -0.0010
C5 1.929 -1.466 1.668 0.0105 0.0148 -0.0670
C6 -0.270 -2.342 0.057 0.0006 -0.0004 -0.0015
O7 -2.631 -1.408 0.949 0.0002 0.0001 0.0005
C8 0.054 -1.675 -2.718 -0.0009 0.0000 -0.0001
C9 -2.183 -2.506 -4.325 0.0003 -0.0001 0.0002
O10 -4.337 -0.968 -3.981 -0.0001 0.0001 -0.0001
H11 3.994 5.529 3.202 0.0000 0.0001 -0.0001
H12 0.909 6.582 4.054 -0.0002 0.0002 0.0002
H13 1.721 6.038 0.834 0.0001 -0.0001 0.0001
H14 3.654 -2.371 1.014 -0.0002 0.0004 -0.0010
H15 1.637 -1.894 3.488 -0.0114 -0.0162 0.0705
H16 -0.300 -4.409 0.234 0.0000 0.0002 0.0000
H17 -2.355 -0.459 2.484 -0.0002 0.0001 -0.0002
H18 0.308 0.360 -2.926 0.0001 0.0000 0.0000
H19 1.765 -2.604 -3.409 0.0003 -0.0002 -0.0001
H20 -1.693 -2.376 -6.318 0.0000 0.0001 -0.0002
H21 -2.623 -4.492 -3.921 -0.0001 0.0001 0.0000
H22 -4.574 -0.821 -2.182 0.0000 0.0000 0.0001